## Effects of one substituent, computed (isolated molecules, 298.15 K, from a machine-learned potential, ±3 kJ/mol)

### Addition of methanol to the carbonyl group with CO

substituent: molecule | product | reaction enthalpy (kJ/mol)
carbamoyl: NC(=O)CC(=O)c1cccc(C(N)=O)c1 | COC(O)(CC(N)=O)c1cccc(C(N)=O)c1 | -41
acetoxy: CC(=O)OCC(=O)c1cccc(C(N)=O)c1 | COC(O)(COC(C)=O)c1cccc(C(N)=O)c1 | -40
dimethylamino: CN(C)CC(=O)c1cccc(C(N)=O)c1 | COC(O)(CN(C)C)c1cccc(C(N)=O)c1 | -36
H: CC(=O)c1cccc(C(N)=O)c1 | COC(C)(O)c1cccc(C(N)=O)c1 | -29
isopropyl: CC(C)CC(=O)c1cccc(C(N)=O)c1 | COC(O)(CC(C)C)c1cccc(C(N)=O)c1 | -23

### Bond dissociation enthalpy

substituent: molecule | product | bond dissociation enthalpy (kJ/mol)
isopropenyl: C=C(C)C(O)(C#N)CN | C=C(C)[C](C#N)CN + [OH] | 328
2-hydroxyethyl: N#CC(O)(CN)CCO | N#C[C](CN)CCO + [OH] | 364
H: N#CC(O)CN | N#C[CH]CN + [OH] | 367
methylsulfonyl: CS(=O)(=O)C(O)(C#N)CN | CS(=O)(=O)[C](C#N)CN + [OH] | 381
trifluoromethoxy: N#CC(O)(CN)OC(F)(F)F | N#C[C](CN)OC(F)(F)F + [OH] | 397

substituent: molecule | product | bond dissociation enthalpy (kJ/mol)
cyclopropyl: CC(=O)Nc1ccc2cc(C3CC3)oc2c1 | CC(=O)Nc1ccc2[c]c(C3CC3)oc2c1 + [H] | 502
ethynyl: C#Cc1cc2ccc(NC(C)=O)cc2o1 | C#Cc1[c]c2ccc(NC(C)=O)cc2o1 + [H] | 504
chloro: CC(=O)Nc1ccc2cc(Cl)oc2c1 | CC(=O)Nc1ccc2[c]c(Cl)oc2c1 + [H] | 507
carbamoyl: CC(=O)Nc1ccc2cc(C(N)=O)oc2c1 | CC(=O)Nc1ccc2[c]c(C(N)=O)oc2c1 + [H] | 508
nitro: CC(=O)Nc1ccc2cc([N+](=O)[O-])oc2c1 | CC(=O)Nc1ccc2[c]c([N+](=O)[O-])oc2c1 + [H] | 511